Electron affinities of radicals, computed (isolated molecules, 298.15 K, from a machine-learned potential, ±2 kJ/mol):

| radical | anion | electron affinity (kJ/mol) |
| --- | --- | --- |
| O=C(O)[CH]CCCCC1CC1 | O=C(O)[CH-]CCCCC1CC1 | 172 |
| O=C[CH]CCCCCc1ccccc1 | O=C[CH-]CCCCCc1ccccc1 | 176 |
| O=C(O)[CH]CCCCF | O=C(O)[CH-]CCCCF | 181 |
| O=C[CH]CCCCCl | O=C[CH-]CCCCCl | 187 |
| [O]CCCCCCC(F)(F)F | [O-]CCCCCCC(F)(F)F | 200 |
| O=C[CH]CCCCC=O | O=C[CH-]CCCCC=O | 201 |
| O=C[CH]CCCCS | O=C[CH-]CCCCS | 212 |
| O=CCCCCC[S] | O=CCCCCC[S-] | 212 |
| [O]C(=O)CCCCCC1CC1 | O=C([O-])CCCCCC1CC1 | 337 |
| [O]C(=O)CCCCCF | O=C([O-])CCCCCF | 339 |